## Calculated proton affinities (isolated molecules, 298.15 K, ±0.02 eV)

### Cc1cncc(C(F)(F)F)c1

ion formed	atom	proton affinity (eV)
Cc1c[nH+]cc(C(F)(F)F)c1	N	9.403

### O=C(O)Cc1ccco1

ion formed	atom	proton affinity (eV)
OC(=[OH+])Cc1ccco1	O	8.582
O=C([OH2+])Cc1ccco1	O	7.774

### CS(=O)(=O)c1cccc(NC(=O)CCN)c1

ion formed	atom	proton affinity (eV)
CS(=O)(=O)c1cccc(NC(=O)CC[NH3+])c1	N	9.725

### N#CCC1CCCC1=O

ion formed	atom	proton affinity (eV)
[NH+]#CCC1CCCC1=O	N	8.477
N#CCC1CCCC1=[OH+]	O	8.476